Geometry and vibrations (computed, gas phase, Å, at the energy minimum):

Cc1cnc(N(C)C)nc1NO, C7H12N4O:

Vibrational wavenumbers, cm⁻¹: 63, 88, 102, 112, 149, 179, 179, 182, 239, 248, 318, 324, 376, 425, 488, 491, 513, 547, 582, 663, 716, 747, 806, 833, 949, 970, 1015, 1054, 1067, 1069, 1088, 1133, 1169, 1200, 1246, 1270, 1313, 1338, 1388, 1399, 1423, 1445, 1453, 1479, 1492, 1493, 1496, 1506, 1514, 1517, 1556, 1583, 1617, 1661, 3010, 3015, 3021, 3080, 3105, 3109, 3124, 3154, 3155, 3175, 3551, 3568
Zero-point energy: 522 kJ/mol
Entropy at 298.15 K (vibrations below 60 cm^-1 counted as 60): 459.9 J/(mol K)
Rotational constants (GHz): 1.479, 0.725, 0.492

24
C7H12N4O
H 0.5847 -1.6410 3.7169
H 2.9858 -1.4246 0.8545
C 0.5605 -0.8730 1.7265
H -3.2269 0.9355 -1.4215
N -1.1403 1.2579 -1.2950
C -2.5078 1.7212 -1.1708
H -1.1569 -0.2242 2.8095
H 1.3508 -2.7002 2.5298
N 0.5730 -0.0976 -0.5521
H -2.6930 2.0408 -0.1524
C 1.2050 -1.6596 2.8231
C 1.1219 -0.7795 0.4415
O 2.8674 -1.1032 -1.0869
H 2.1896 -0.5080 -1.4597
H 2.1829 -1.2545 3.0947
C -0.5960 0.5233 -0.2863
H -0.8564 0.1530 -3.0808
C -0.6126 1.1225 -2.6367
C -0.6362 -0.2031 1.8582
H -1.0449 1.9079 -3.2514
H 0.4666 1.2347 -2.6316
N -1.2408 0.4870 0.8827
N 2.2760 -1.4740 0.1374
H -2.6523 2.5587 -1.8493

O=C(C[C@H]1CO1)NCc1ccc([N+](=O)[O-])cc1, C11H12N2O4:

Vibrational wavenumbers, cm⁻¹: 18, 25, 48, 62, 85, 98, 137, 158, 200, 246, 268, 306, 347, 366, 394, 416, 418, 498, 525, 530, 590, 640, 650, 665, 714, 757, 772, 777, 816, 855, 856, 863, 872, 891, 928, 983, 988, 1005, 1027, 1036, 1061, 1090, 1118, 1124, 1133, 1166, 1180, 1198, 1228, 1237, 1268, 1297, 1304, 1338, 1349, 1357, 1384, 1387, 1444, 1450, 1472, 1484, 1534, 1538, 1572, 1585, 1648, 1654, 1743, 3055, 3078, 3116, 3125, 3139, 3143, 3181, 3206, 3216, 3234, 3235, 3552
Zero-point energy: 595 kJ/mol
Entropy at 298.15 K (vibrations below 60 cm^-1 counted as 60): 521.2 J/(mol K)
Rotational constants (GHz): 0.865, 0.258, 0.241

29
C11H12N2O4
H 2.3910 2.0743 0.5412
N -2.7122 1.6200 2.9508
O 2.9420 0.0974 -0.0194
C -1.8350 -0.0485 -0.2647
C -2.3942 0.8447 0.6390
O -3.4081 2.5217 2.5081
C 2.8598 0.8545 -1.2343
H -2.0040 0.0729 -1.3251
H -3.0188 1.6623 0.3157
C -1.3423 -0.3608 2.4669
H 3.7593 1.4243 -1.4374
N 0.9163 -1.4597 -1.2653
H 2.1502 0.8916 -3.2404
C -0.7920 -1.2452 1.5487
C -2.1329 0.6725 1.9899
H -0.1722 -2.0591 1.9014
H -0.9786 -2.1528 -1.6858
C -1.0266 -1.0967 0.1817
H -0.1551 -2.9813 -0.3585
H -1.1716 -0.4590 3.5271
H 2.9968 -0.5873 -2.7880
H 1.6921 -1.4451 -0.6177
O -2.4602 1.4511 4.1350
C 0.9329 -0.4963 -2.2252
C -0.3503 -2.0105 -0.8102
H 1.0126 1.0058 -0.0391
C 2.0699 1.2415 -0.0688
O -0.0501 -0.1944 -2.8817
C 2.2813 0.1624 -2.4438